**Calculated geometry and vibrations (isolated molecules, Å, at the energy minimum)**

Br[C@H]1C[C@@H]1c1cccs1, C7H7BrS

Vibrational wavenumbers, cm⁻¹: 25, 76, 128, 210, 289, 302, 396, 495, 564, 582, 648, 705, 712, 760, 841, 867, 889, 916, 924, 948, 1008, 1059, 1080, 1097, 1103, 1120, 1160, 1230, 1263, 1270, 1388, 1402, 1480, 1492, 1584, 3152, 3164, 3209, 3210, 3224, 3247, 3254
Zero-point energy: 314 kJ/mol
Entropy at 298.15 K (vibrations below 60 cm^-1 counted as 60): 395.4 J/(mol K)
Rotational constants (GHz): 2.882, 0.416, 0.374

16
Br[C@H]1C[C@@H]1c1cccs1 C7H7BrS
H -1.60 0.83 -1.24
C -0.02 0.50 0.23
C 1.90 0.90 1.50
C 0.95 1.41 2.33
H -0.85 -0.87 -2.84
H -1.25 -1.94 0.04
H 1.93 -0.05 -0.50
C 1.35 0.38 0.29
C -0.94 0.07 -0.84
C -1.52 -1.31 -0.79
C -0.50 -0.98 -1.83
S -0.62 1.26 1.66
H 1.08 1.87 3.29
H 0.47 -1.43 -1.71
Br -3.34 -1.57 -1.31
H 2.95 0.91 1.73

C#C[C@H]1C[C@H]1B(O)O, C5H7BO2

Vibrational wavenumbers, cm⁻¹: 58, 145, 166, 222, 245, 360, 448, 508, 567, 603, 606, 643, 672, 696, 720, 776, 866, 926, 966, 1009, 1041, 1080, 1092, 1126, 1156, 1213, 1279, 1388, 1423, 1457, 1500, 2167, 3148, 3172, 3184, 3244, 3460, 3782, 3855
Zero-point energy: 305 kJ/mol
Entropy at 298.15 K (vibrations below 60 cm^-1 counted as 60): 368.9 J/(mol K)
Rotational constants (GHz): 3.297, 1.608, 1.197

15
C#C[C@H]1C[C@H]1B(O)O C5H7BO2
C 1.36 -0.60 0.64
H -0.97 -0.32 -1.37
H -0.05 -0.37 2.32
H -2.83 -2.35 -0.25
C 0.62 0.72 0.51
H 2.20 -0.64 1.31
O -0.61 0.47 -1.77
C -0.01 -0.46 1.24
O 0.58 2.43 -1.30
B 0.15 1.20 -0.90
H 1.44 -1.21 -0.24
H 0.97 1.49 1.17
H 0.27 2.64 -2.19
C -2.02 -1.81 0.17
C -1.11 -1.19 0.67

C#C[C@H]1C[C@@H]1C, C6H8

Vibrational wavenumbers, cm⁻¹: 146, 168, 227, 318, 368, 490, 518, 609, 659, 788, 806, 886, 902, 971, 1056, 1074, 1100, 1119, 1152, 1205, 1235, 1338, 1414, 1444, 1497, 1501, 1514, 2174, 3035, 3108, 3112, 3147, 3168, 3175, 3244, 3466
Zero-point energy: 312 kJ/mol
Entropy at 298.15 K (vibrations below 60 cm^-1 counted as 60): 328.3 J/(mol K)
Rotational constants (GHz): 9.621, 2.118, 1.921

14
C#C[C@H]1C[C@@H]1C C6H8
H 0.67 1.44 0.32
C 1.75 -0.02 -0.80
C 2.75 -0.48 -1.29
C -1.26 -0.07 1.53
C 0.55 0.52 -0.23
C -0.76 0.34 -0.98
H -1.43 1.00 1.58
H -1.46 1.17 -0.93
H -0.28 -1.48 0.15
C -0.52 -0.43 0.28
H -2.23 -0.56 1.56
H 3.64 -0.89 -1.71
H -0.70 -0.36 2.42
H -0.71 -0.18 -1.92

C#C[C@H]1C[C@H]1C(N)=O, C6H7NO

Vibrational wavenumbers, cm⁻¹: 50, 154, 179, 258, 281, 406, 472, 502, 513, 559, 614, 625, 675, 758, 768, 792, 869, 952, 994, 1042, 1080, 1134, 1138, 1168, 1218, 1350, 1395, 1426, 1495, 1642, 1759, 2172, 3155, 3179, 3208, 3253, 3460, 3564, 3695
Zero-point energy: 311 kJ/mol
Entropy at 298.15 K (vibrations below 60 cm^-1 counted as 60): 363.8 J/(mol K)
Rotational constants (GHz): 3.468, 1.637, 1.268

15
C#C[C@H]1C[C@H]1C(N)=O C6H7NO
H -1.50 1.52 0.68
H 0.74 0.58 -2.65
H 0.34 1.20 2.33
H 1.43 0.59 1.00
H 0.63 -3.52 -0.58
C 0.42 0.70 1.38
C -0.08 -1.61 0.42
H -1.31 -0.59 1.80
H 0.81 -0.50 -1.32
C -0.54 -0.42 1.07
C -0.66 0.93 0.36
C 0.30 -2.63 -0.11
N 0.63 0.43 -1.66
C -0.33 1.20 -1.07
O -0.87 2.13 -1.65